## Enthalpies of isomers (calculated, gas phase, 298.15 K)

### C6H9NO2 (±0.008 eV)

isomer: ΔH relative to the lowest isomer listed (eV)
N/C=C\C(=O)C[C@H]1CO1: 0.000
N/C=C/C(=O)C[C@H]1CO1: 0.204

### C11H9FN2O (±0.03 eV)

CCc1ccc2c(C=O)nnc(F)c2c1: 1.792
CC(=O)Nc1ccc2ccc(F)nc2c1: 0.022
CC(=O)Nc1ccc2ccc(F)cc2n1: 0.000

### C9H17NO2 (±0.01 eV)

CO[C@H]1C[C@@]1(C(N)=O)C(C)(C)C: 0.098
CO[C@H]1C[C@]1(C(N)=O)C(C)(C)C: 0.000

### C17H30S (±0.012 eV)

C1CCC[C@]23CCCC[C@H]2CCCSC[C@@H]3CC1: 0.111
C1CCC[C@]23CCCC[C@@H]2CCCSC[C@@H]3CC1: 0.000
C1CCC[C@]23CCCC[C@@H]2CCCSC[C@H]3CC1: 0.157
C1CCC[C@]23CCCC[C@H]2CCCSC[C@H]3CC1: 0.279

### C14H21ClN2O2S2 (±0.013 eV)

CCOc1ccc(CN[C@H]2SC[C@H](CCO)[C@H]2S)nc1Cl: 0.081
CCOc1ccc(CN[C@H]2SC[C@@H](CCO)[C@H]2S)nc1Cl: 0.097
CCOc1ccc(CN[C@H]2SC[C@@H](CCO)[C@@H]2S)nc1Cl: 0.000
CCOc1ccc(CN[C@H]2SC[C@H](CCO)[C@@H]2S)nc1Cl: 0.043

### C11H16O4S (±0.011 eV)

Cc1ccc([C@H](O)[C@H](O)CS(C)(=O)=O)cc1: 0.000
Cc1ccc([C@H](O)[C@@H](O)CS(C)(=O)=O)cc1: 0.057

### C9H13F3O2 (±0.01 eV)

C=C(CO/C=C\C(C)C)OC(F)(F)F: 0.028
C=C(CO/C=C/C(C)C)OC(F)(F)F: 0.000

### C4H5NO6 (±0.02 eV)

O=C(O)CC(=O)[C@H](O)[N+](=O)[O-]: 0.000
O=CCOC(=O)CO[N+](=O)[O-]: 1.928